## Conformers (calculated, isolated molecules, atoms numbered as in the SMILES, hydrogens last, from a machine-learned potential, ±0.4 kJ/mol)

### O=C(O[C@@H]1CCS1)N1CC[C@@H](/C=N/O)[C@H](C(F)(F)F)CC1

| conformer | shape | relative energy (kJ/mol) |
| --- | --- | --- |
| 1 | O1-C2-O3-C4 5°; C2-O3-C4-C5 175°; O1-C2-N8-C9 -11°; C10-C11-C12-N13 104°; C12-N13-O14-H33 -177° | 0.0 |
| 2 | O1-C2-O3-C4 4°; C2-O3-C4-C5 176°; O1-C2-N8-C9 168°; C10-C11-C12-N13 104°; C12-N13-O14-H33 -176° | 2.5 |
| 3 | O1-C2-O3-C4 2°; C2-O3-C4-C5 173°; O1-C2-N8-C9 -164°; C10-C11-C12-N13 105°; C12-N13-O14-H33 -178° | 5.3 |
| 4 | O1-C2-O3-C4 1°; C2-O3-C4-C5 -75°; O1-C2-N8-C9 2°; C10-C11-C12-N13 -109°; C12-N13-O14-H33 179° | 5.4 |
| 5 | O1-C2-O3-C4 1°; C2-O3-C4-C5 -78°; O1-C2-N8-C9 0°; C10-C11-C12-N13 -110°; C12-N13-O14-H33 178° | 6.1 |

### O=C(O[C@@H]1CCS1)N1CC[C@@H](/C=N\O)[C@H](C(F)(F)F)CC1

| conformer | shape | relative energy (kJ/mol) |
| --- | --- | --- |
| 1 | O1-C2-O3-C4 7°; C2-O3-C4-C5 174°; O1-C2-N8-C9 -163°; C10-C11-C12-N13 -77°; C12-N13-O14-H33 -177° | 0.0 |
| 2 | O1-C2-O3-C4 5°; C2-O3-C4-C5 -82°; O1-C2-N8-C9 -172°; C10-C11-C12-N13 -64°; C12-N13-O14-H33 -179° | 2.5 |
| 3 | O1-C2-O3-C4 -2°; C2-O3-C4-C5 175°; O1-C2-N8-C9 -172°; C10-C11-C12-N13 65°; C12-N13-O14-H33 -171° | 2.8 |
| 4 | O1-C2-O3-C4 5°; C2-O3-C4-C5 176°; O1-C2-N8-C9 11°; C10-C11-C12-N13 62°; C12-N13-O14-H33 180° | 6.1 |

### O=C(O[C@@H]1CCSC1)[C@@H]1CNc2cccnc21

| conformer | shape | relative energy (kJ/mol) |
| --- | --- | --- |
| 1 | O1-C2-O3-C4 7°; C2-O3-C4-C5 -163°; O1-C2-C9-C10 31° | 0.0 |
| 2 | O1-C2-O3-C4 4°; C2-O3-C4-C5 -86°; O1-C2-C9-C10 28° | 1.0 |
| 3 | O1-C2-O3-C4 3°; C2-O3-C4-C5 -166°; O1-C2-C9-C10 -59° | 2.3 |
| 4 | O1-C2-O3-C4 6°; C2-O3-C4-C5 -168°; O1-C2-C9-C10 29° | 2.5 |
| 5 | O1-C2-O3-C4 6°; C2-O3-C4-C5 -169°; O1-C2-C9-C10 -108° | 4.2 |

### O=C(O[C@@H]1CCSC1)[C@H]1CNc2cccnc21

| conformer | shape | relative energy (kJ/mol) |
| --- | --- | --- |
| 1 | O1-C2-O3-C4 -5°; C2-O3-C4-C5 -163°; O1-C2-C9-C10 -29° | 0.0 |
| 2 | O1-C2-O3-C4 3°; C2-O3-C4-C5 -82°; O1-C2-C9-C10 125° | 4.5 |
| 3 | O1-C2-O3-C4 7°; C2-O3-C4-C5 -168°; O1-C2-C9-C10 127° | 4.6 |